# Isomers, computed (gas phase, 298.15 K, from a machine-learned potential, ±2 kJ/mol)

## C8H13F3OS

isomer                                   ΔH relative to the lowest isomer listed (kJ/mol)
CC(C)[C@@H]1C[C@@H](OC(F)(F)F)CS1        0.0
CSC1(OC(F)(F)F)CCCCC1                    6.7
FC(F)(F)O[C@@H]1CCCCSCC1                 40.8
CC(C)[C@@]1(O)[C@@H](C(F)(F)F)[C@]1(C)S  91.0

## C5H7F3N2

isomer                  ΔH relative to the lowest isomer listed (kJ/mol)
N#CC[C@@H](N)CC(F)(F)F  0.0
N#C[C@@H](CN)CC(F)(F)F  13.3
N#C[C@@](N)(CCF)C(F)F   71.6
NC/C=C/C=N/C(F)(F)F     89.9